## Geometry and vibrations (calculated, isolated molecules, Å, at the energy minimum)

### O=C[C@H]1NC[C@@]2(C(=O)Oc3cccc(C(F)F)n3)CNCN[C@@H]2N1, C14H17F2N5O3

Harmonic vibrations (cm^-1): 10, 19, 21, 51, 65, 79, 111, 115, 128, 136, 169, 194, 206, 229, 254, 278, 312, 329, 345, 360, 370, 387, 425, 445, 458, 462, 488, 513, 548, 568, 587, 616, 628, 646, 673, 684, 727, 753, 769, 787, 800, 818, 833, 835, 837, 874, 900, 931, 932, 937, 954, 982, 989, 1012, 1014, 1024, 1058, 1076, 1097, 1105, 1110, 1128, 1136, 1145, 1149, 1169, 1171, 1178, 1188, 1206, 1236, 1253, 1276, 1285, 1301, 1325, 1337, 1345, 1356, 1360, 1377, 1377, 1381, 1392, 1397, 1410, 1424, 1465, 1482, 1483, 1486, 1496, 1500, 1502, 1512, 1524, 1629, 1651, 1781, 1790, 2946, 2952, 3022, 3030, 3031, 3047, 3090, 3114, 3127, 3128, 3202, 3218, 3228, 3490, 3532, 3540, 3555
Zero-point energy: 854.9 kJ/mol
Entropy at 298.15 K (vibrations below 60 cm^-1 counted as 60): 619.2 J/(mol K)
Rotational constants (GHz): 0.538, 0.122, 0.113

41
C14H17F2N5O3
C -1.0071 0.1958 1.2677
C -0.3841 -2.5780 1.7846
H 1.9989 0.9769 -4.4126
F 5.9073 -0.5068 -1.2697
C 1.3259 0.4410 -2.4500
C -3.3877 0.4873 -0.2969
C 5.3272 0.7161 -1.1478
C -0.2789 -0.2887 2.5444
N -2.4411 -0.6065 -0.5216
C -4.6483 0.0499 0.4491
H 1.2663 -1.3939 1.8308
C -2.0452 1.2835 1.5604
H -5.2730 0.8830 0.8149
F 6.0685 1.5781 -1.8867
O 0.0390 1.8960 -0.0982
C -0.0244 0.7520 0.2639
H 5.3692 1.0125 -0.1025
C 3.6111 0.9076 -2.9883
H -1.0478 -0.4280 3.3104
C 3.9154 0.6610 -1.6604
O 0.8528 -0.1940 -0.1884
C -1.8040 -1.0073 0.7216
H -3.7455 0.8295 -1.2730
H 0.2790 0.3390 -2.6930
O -4.9674 -1.1025 0.6017
H -2.2315 2.1487 -0.2544
N -2.8287 1.6364 0.3795
C 1.7618 0.2257 -1.1488
H 0.4056 0.4773 2.9095
N -1.0512 -2.2216 0.5337
H -1.5768 2.1882 1.9429
C 2.2821 0.7932 -3.3866
H -2.5420 -1.2369 1.5067
H -1.1632 -2.8460 2.5011
H 0.2350 -3.4541 1.6105
H -2.7207 0.9048 2.3330
H -0.3603 -2.0730 -0.1913
H 4.3905 1.1826 -3.6817
N 3.0051 0.3272 -0.7379
N 0.4390 -1.5425 2.3933
H -2.9509 -1.4136 -0.8699

### CP(C)C(O)(O)CCC(=O)O, C6H13O4P

Harmonic vibrations (cm^-1): 24, 54, 72, 121, 152, 168, 188, 215, 244, 248, 280, 326, 341, 355, 406, 429, 496, 517, 547, 633, 655, 657, 691, 732, 736, 808, 825, 878, 898, 929, 947, 962, 984, 1071, 1106, 1115, 1186, 1236, 1286, 1313, 1324, 1333, 1344, 1388, 1437, 1453, 1464, 1467, 1471, 1480, 1485, 1486, 1794, 3028, 3032, 3063, 3070, 3110, 3114, 3115, 3121, 3130, 3140, 3641, 3769, 3800
Zero-point energy: 513.8 kJ/mol
Entropy at 298.15 K (vibrations below 60 cm^-1 counted as 60): 475.9 J/(mol K)
Rotational constants (GHz): 1.976, 0.511, 0.485

24
C6H13O4P
C -1.5492 -0.2046 -2.3938
H 0.5705 2.0533 -3.2376
H 1.4797 1.9244 -1.7331
C 0.2047 0.4002 1.9985
H -0.3390 1.1550 2.5684
O 0.5001 -0.6687 4.0714
C 0.5247 1.7018 -2.2077
H -2.0672 0.4739 -1.7150
H -1.8702 -1.2260 -2.1995
H 1.2475 0.7155 1.9854
H -1.3648 -0.0638 0.5826
C 0.4722 -0.5270 -0.4006
C 0.1441 -0.8682 2.7935
O 0.1422 -1.8855 -0.3479
C -0.3452 0.3198 0.5779
H -0.0029 -2.1220 0.5817
H -0.3867 1.3435 0.2080
H -1.8204 0.0530 -3.4169
H 2.3470 -0.8944 -0.6376
P 0.2749 -0.1173 -2.2212
O -0.1808 -1.9615 2.3900
H 0.4527 -1.5282 4.5090
H -0.2695 2.2455 -1.6950
O 1.8357 -0.3186 -0.0603

### C#C[C@H](C=C)O/C=C/C(=O)O, C8H8O3

Harmonic vibrations (cm^-1): 51, 55, 74, 127, 147, 166, 203, 226, 278, 342, 392, 475, 524, 566, 601, 615, 657, 662, 684, 693, 756, 841, 910, 966, 984, 999, 1002, 1006, 1024, 1128, 1147, 1252, 1286, 1320, 1334, 1357, 1374, 1413, 1451, 1680, 1700, 1793, 2180, 3017, 3158, 3183, 3213, 3240, 3254, 3459, 3776
Zero-point energy: 375.3 kJ/mol
Entropy at 298.15 K (vibrations below 60 cm^-1 counted as 60): 443.7 J/(mol K)
Rotational constants (GHz): 2.534, 0.514, 0.457

19
C8H8O3
C 1.4285 0.3397 0.5058
H -2.9406 1.5676 -1.5143
C -1.0252 -0.0593 -1.1647
O 0.4349 1.2021 0.2510
H 3.2516 -3.4385 1.1756
H -3.4420 2.9732 -0.4171
C 1.3636 -0.9962 0.5954
C 2.6021 -1.7131 0.9106
H -1.6766 2.3913 1.1594
C -1.1388 -0.6557 -2.2044
H 0.4712 -1.5749 0.4258
H -1.0493 -0.0428 0.9277
C -0.8861 0.6590 0.1027
H -1.2302 -1.1828 -3.1219
H 2.3703 0.8500 0.6516
C -2.7882 2.1356 -0.6076
O 2.3936 -3.0483 0.9681
C -1.8286 1.8176 0.2545
O 3.6897 -1.2246 1.1017

### N/C=C/[C@H](C=O)CN, C5H10N2O

Harmonic vibrations (cm^-1): 63, 93, 137, 163, 219, 235, 302, 344, 365, 380, 402, 544, 632, 697, 822, 843, 884, 934, 970, 1010, 1068, 1071, 1144, 1152, 1187, 1197, 1273, 1322, 1335, 1367, 1387, 1404, 1437, 1504, 1655, 1658, 1728, 1770, 2930, 3000, 3038, 3087, 3139, 3170, 3512, 3566, 3597, 3674
Zero-point energy: 403.2 kJ/mol
Entropy at 298.15 K (vibrations below 60 cm^-1 counted as 60): 395.3 J/(mol K)
Rotational constants (GHz): 3.829, 1.034, 0.872

18
C5H10N2O
H 0.0892 1.2591 0.6412
N -0.6879 2.0742 -1.7701
C 0.3233 -0.8447 0.4348
H 1.6459 -2.9174 1.3367
H 1.4733 -0.0576 2.0048
H -0.3689 2.3849 -2.6770
O -2.6782 0.3115 -0.4587
H 0.0353 -1.7342 -0.1175
H -0.4792 -0.0446 -2.0516
C -0.3167 0.4510 0.0247
H -2.0141 0.2749 1.4379
H -1.6924 1.9711 -1.8306
H 2.6575 -2.0344 2.3221
C -1.7890 0.3528 0.3591
C 1.1856 -0.9443 1.4526
C -0.0929 0.7812 -1.4437
N 1.7276 -2.1236 1.9506
H 0.9815 0.8400 -1.6154

### N/C=C\[C@H](C=O)CN, C5H10N2O

Harmonic vibrations (cm^-1): 82, 122, 159, 163, 229, 249, 265, 331, 400, 448, 531, 557, 642, 663, 710, 830, 914, 958, 967, 1012, 1051, 1100, 1115, 1138, 1168, 1237, 1259, 1324, 1330, 1343, 1408, 1426, 1439, 1521, 1661, 1670, 1712, 1756, 2945, 3004, 3015, 3060, 3181, 3203, 3507, 3530, 3596, 3681
Zero-point energy: 404.4 kJ/mol
Entropy at 298.15 K (vibrations below 60 cm^-1 counted as 60): 386.0 J/(mol K)
Rotational constants (GHz): 3.337, 1.368, 1.072

18
C5H10N2O
H -2.0176 -0.4182 -0.6749
H 1.0835 0.2924 -1.7745
N 1.4817 -2.2419 0.4133
H 0.6026 -2.2126 0.9103
C -1.2737 -0.6490 0.1074
C 0.9120 -0.2754 -0.8715
H 2.2973 -1.7482 -1.4398
H 1.8361 -3.1732 0.2969
C -0.4762 1.6860 -0.1594
H 0.3617 0.1896 1.1482
H -0.9256 1.7196 -1.1547
H 0.4193 2.3152 -0.1883
C -0.0678 0.2566 0.1424
H -1.8295 3.0364 0.5844
O -1.4076 -1.6189 0.8209
N -1.4862 2.1120 0.8040
H -1.0883 2.1584 1.7331
C 1.5782 -1.4288 -0.6976

### C1=CC(c2cccs2)C=CC1, C10H10S

Harmonic vibrations (cm^-1): 22, 50, 109, 167, 294, 297, 384, 407, 534, 562, 576, 593, 606, 660, 709, 736, 746, 798, 839, 874, 882, 912, 921, 971, 980, 980, 996, 1008, 1060, 1088, 1098, 1180, 1190, 1224, 1226, 1227, 1305, 1340, 1381, 1396, 1413, 1444, 1476, 1481, 1575, 1688, 1734, 2998, 3011, 3032, 3156, 3156, 3176, 3178, 3203, 3222, 3253
Zero-point energy: 445.8 kJ/mol
Entropy at 298.15 K (vibrations below 60 cm^-1 counted as 60): 404.3 J/(mol K)
Rotational constants (GHz): 2.381, 0.623, 0.605

21
C10H10S
C -2.9374 -1.5334 1.1574
C 1.1140 0.7349 0.9270
H -0.6931 1.7148 0.3902
H 0.9824 0.6697 2.0001
H 3.1944 0.6655 1.0684
C -2.3333 -0.2577 0.9773
H -2.8031 0.6803 1.2351
H 1.4879 0.8865 -2.9620
C 1.3701 0.8560 -1.8858
C 2.6181 0.8051 -1.0624
H -0.7198 0.8905 -2.0224
H 3.2261 -0.0523 -1.3677
C -1.0788 -0.3290 0.4382
C -2.1247 -2.5507 0.7494
C -0.1461 0.8074 0.1079
H 3.2370 1.6827 -1.2754
H -2.3229 -3.6088 0.7700
H -3.9231 -1.6861 1.5687
S -0.6305 -1.9666 0.1483
C 2.3402 0.7289 0.4057
C 0.1427 0.8624 -1.3678